Isomers (calculated, gas phase, 298.15 K)

**C4H4N4O4 (±0.9 kJ/mol)**

{"isomer": "O=C(O/C=N\\O)c1n[nH]c(O)n1", "enthalpy_above_the_lowest_of_these_kj_per_mol": 0.0}
{"isomer": "O=C(O/C=N/O)c1n[nH]c(O)n1", "enthalpy_above_the_lowest_of_these_kj_per_mol": 5.5}

**C11H16N2S2 (±1 kJ/mol)**

{"isomer": "CS[C@H](c1cccnc1)[C@@H]1CSC[C@@H]1N", "enthalpy_above_the_lowest_of_these_kj_per_mol": 0.0}
{"isomer": "CS[C@H](c1cccnc1)[C@H]1CSC[C@H]1N", "enthalpy_above_the_lowest_of_these_kj_per_mol": 1.9}
{"isomer": "CS[C@H](c1cccnc1)[C@@H]1CSC[C@H]1N", "enthalpy_above_the_lowest_of_these_kj_per_mol": 3.7}
{"isomer": "CS[C@H](c1cccnc1)[C@H]1CSC[C@@H]1N", "enthalpy_above_the_lowest_of_these_kj_per_mol": 4.8}

**C7H10N2OS (±2 kJ/mol)**

{"isomer": "CC(=O)c1nc(N(C)C)cs1", "enthalpy_above_the_lowest_of_these_kj_per_mol": 0.0}
{"isomer": "CC(C)[C@H]1Oc2[nH]ncc2S1", "enthalpy_above_the_lowest_of_these_kj_per_mol": 96.3}
{"isomer": "CO/N=C\\CCc1cnsc1", "enthalpy_above_the_lowest_of_these_kj_per_mol": 184.6}

**C4H4N2O3 (±0.8 kJ/mol)**

{"isomer": "N#C/C=C/[C@H](O)[N+](=O)[O-]", "enthalpy_above_the_lowest_of_these_kj_per_mol": 0.0}
{"isomer": "N#C/C=C\\[C@H](O)[N+](=O)[O-]", "enthalpy_above_the_lowest_of_these_kj_per_mol": 4.4}